# Conformers (computed, gas phase, atoms numbered as in the SMILES, hydrogens last, ±0.004 eV)

## CC(C)(C)c1ccccc1O[C@H]1CS[C@]2(NN)OC[C@@H](NO)[C@H]12

| conformer | shape | ΔE (eV) |
| --- | --- | --- |
| 1 | C1-C2-C5-C6 2°; C9-C10-O11-C12 7°; C10-O11-C12-C13 75°; S14-C15-N16-N17 -60°; C15-N16-N17-H41 86° | 0.000 |
| 2 | C1-C2-C5-C6 0°; C9-C10-O11-C12 -6°; C10-O11-C12-C13 170°; S14-C15-N16-N17 -171°; C15-N16-N17-H41 83° | 0.021 |
| 3 | C1-C2-C5-C6 -119°; C9-C10-O11-C12 -44°; C10-O11-C12-C13 178°; S14-C15-N16-N17 55°; C15-N16-N17-H41 158° | 0.024 |
| 4 | C1-C2-C5-C6 119°; C9-C10-O11-C12 -5°; C10-O11-C12-C13 83°; S14-C15-N16-N17 -68°; C15-N16-N17-H41 -32°; hydrogen bond N16-H···O22 2.26 Å | 0.042 |

## CC(C)(C)c1ccccc1O[C@H]1CS[C@]2(NN)OC[C@@H](NO)[C@@H]12

| conformer | shape | ΔE (eV) |
| --- | --- | --- |
| 1 | C1-C2-C5-C6 -120°; C9-C10-O11-C12 17°; C10-O11-C12-C13 147°; S14-C15-N16-N17 -62°; C15-N16-N17-H41 -74° | 0.000 |
| 2 | C1-C2-C5-C6 114°; C9-C10-O11-C12 6°; C10-O11-C12-C13 66°; S14-C15-N16-N17 -75°; C15-N16-N17-H41 -34° | 0.020 |
| 3 | C1-C2-C5-C6 -144°; C9-C10-O11-C12 -97°; C10-O11-C12-C13 33°; S14-C15-N16-N17 -76°; C15-N16-N17-H41 81° | 0.184 |
| 4 | C1-C2-C5-C6 -114°; C9-C10-O11-C12 9°; C10-O11-C12-C13 78°; S14-C15-N16-N17 -65°; C15-N16-N17-H41 -51° | 0.187 |